## Calculated bond strengths (isolated molecules, 298.15 K, some bonds left out, ±2 kJ/mol)

### COCC=CCOC

bond: radicals formed | bond dissociation enthalpy (kJ/mol)
C-O: C[O] + [CH2]C=CCOC | 295
C-H: CO[CH]C=CCOC + [H] | 337
C-O: [CH3] + COCC=CC[O] | 348
C-H: [CH2]OCC=CCOC + [H] | 402
C-C: [CH2]OC + [CH]=CCOC | 407
C-H: COC[C]=CCOC + [H] | 459

### COCC=CCOOC

O-O: COCC=CC[O] + C[O] | 160
C-O: [CH2]C=CCOC + CO[O] | 226
C-O: COCC=CCO[O] + [CH3] | 281
C-O: C[O] + [CH2]C=CCOOC | 295
C-H: CO[CH]C=CCOOC + [H] | 340
C-O: [CH3] + COOCC=CC[O] | 353
C-H: [CH2]OCC=CCOOC + [H] | 405
C-C: [CH2]OC + [CH]=CCOOC | 410
C-H: COC[C]=CCOOC + [H] | 460
C-H: COCC=[C]COOC + [H] | 460

### COCC=CCP(C)(C)=O

C-O: C[O] + [CH2]C=CCP(C)(C)=O | 293
C-P: [CH2]C=CCOC + C[P](C)=O | 299
C-H: CO[CH]C=CCP(C)(C)=O + [H] | 336
C-O: [CH3] + CP(C)(=O)CC=CC[O] | 350
C-H: COCC=C[CH]P(C)(C)=O + [H] | 359
C-P: COCC=CC[P](C)=O + [CH3] | 361
C-H: [CH2]OCC=CCP(C)(C)=O + [H] | 400
C-C: [CH2]OC + [CH]=CCP(C)(C)=O | 408
C-C: [CH]=CCOC + [CH2]P(C)(C)=O | 428
C-H: [CH2]P(C)(=O)CC=CCOC + [H] | 431
C-H: COCC=[C]CP(C)(C)=O + [H] | 454
C-H: COC[C]=CCP(C)(C)=O + [H] | 459

### COCC=CCS(C)(=O)=O

C-S: [CH2]C=CCOC + C[S](=O)=O | 244
C-O: C[O] + [CH2]C=CCS(C)(=O)=O | 293
C-S: COCC=CC[S](=O)=O + [CH3] | 302
C-H: CO[CH]C=CCS(C)(=O)=O + [H] | 334
C-O: [CH3] + CS(=O)(=O)CC=CC[O] | 352
C-H: COCC=C[CH]S(C)(=O)=O + [H] | 368
C-H: [CH2]OCC=CCS(C)(=O)=O + [H] | 402
C-C: [CH2]OC + [CH]=CCS(C)(=O)=O | 409
C-H: [CH2]S(=O)(=O)CC=CCOC + [H] | 437
C-C: [CH]=CCOC + [CH2]S(C)(=O)=O | 440
C-H: COC[C]=CCS(C)(=O)=O + [H] | 459
C-H: COCC=[C]CS(C)(=O)=O + [H] | 460